# Reaction enthalpies from bond strengths (computed, gas phase, 298.15 K, bond dissociation enthalpies in kJ/mol, machine-learned potential, ±2 kJ/mol)

CSCC(N=O)c1ccccc1 + hydrogen fluoride (F) -> CSCC(N=O)c1ccc(F)cc1 + hydrogen ([H][H]): ΔH 78.3 kJ/mol
  broken: C-H in CSCC(N=O)c1ccccc1 472.5, F-H in hydrogen fluoride (F) 570.3
  formed: C-F in CSCC(N=O)c1ccc(F)cc1 529.1, H-H in hydrogen ([H][H]) 435.4